# Conformers (computed, isolated molecules, atoms numbered as in the SMILES, hydrogens last, from a machine-learned potential, ±0.1 kcal/mol)

## CP(C)/C=C/O

conformer: shape | energy above the lowest (kcal/mol)
- 1: C1-P2-C4-C5 -130°; C4-C5-O6-H15 0° | 0.00
- 2: C1-P2-C4-C5 -130°; C4-C5-O6-H15 -180° | 1.15
- 3: C1-P2-C4-C5 52°; C4-C5-O6-H15 0° | 3.38
- 4: C1-P2-C4-C5 50°; C4-C5-O6-H15 180° | 5.02

## CP(C)/C=C\O

- 1: C1-P2-C4-C5 -129°; C4-C5-O6-H15 0° | 0.00
- 2: C1-P2-C4-C5 167°; C4-C5-O6-H15 176° | 4.86
- 3: C1-P2-C4-C5 53°; C4-C5-O6-H15 -1° | 5.67
- 4: C1-P2-C4-C5 51°; C4-C5-O6-H15 180° | 5.78

## CN(C)c1c(CN)cccc1C(N)=O

- 1: C1-N2-C4-C5 136°; C4-C5-C6-N7 -69°; C5-C6-N7-H23 59°; C10-C11-C12-N13 -52°; C11-C12-N13-H28 -11° | 0.00
- 2: C1-N2-C4-C5 76°; C4-C5-C6-N7 98°; C5-C6-N7-H23 -55°; C10-C11-C12-N13 178°; C11-C12-N13-H28 -177° | 0.39
- 3: C1-N2-C4-C5 56°; C4-C5-C6-N7 -93°; C5-C6-N7-H23 -54°; C10-C11-C12-N13 -168°; C11-C12-N13-H28 -9° | 0.46
- 4: C1-N2-C4-C5 -85°; C4-C5-C6-N7 158°; C5-C6-N7-H23 177°; C10-C11-C12-N13 -167°; C11-C12-N13-H28 -180° | 0.64
- 5: C1-N2-C4-C5 -141°; C4-C5-C6-N7 154°; C5-C6-N7-H23 -69°; C10-C11-C12-N13 52°; C11-C12-N13-H28 -179° | 0.87

## COc1ccc(S(C)(=O)=O)s1

- 1: C1-O2-C3-C4 1°; C5-C6-S7-C8 96° | 0.00
- 2: C1-O2-C3-C4 180°; C5-C6-S7-C8 -93° | 0.31
- 3: C1-O2-C3-C4 0°; C5-C6-S7-C8 1° | 4.55
- 4: C1-O2-C3-C4 180°; C5-C6-S7-C8 1° | 4.80

## C=C[C@@H](CO)c1cc(N)ccc1Oc1nnnn1C(=O)OC

- 1: C1-C2-C3-C4 109°; C2-C3-C4-O5 174°; C3-C4-O5-H29 -83°; C2-C3-C6-C7 117°; C7-C8-N9-H31 -156°; hydrogen bond O5-H···N15 2.19 Å | 0.00
- 2: C1-C2-C3-C4 103°; C2-C3-C4-O5 -64°; C3-C4-O5-H29 61°; C2-C3-C6-C7 121°; C7-C8-N9-H31 -27° | 1.59
- 3: C1-C2-C3-C4 5°; C2-C3-C4-O5 53°; C3-C4-O5-H29 58°; C2-C3-C6-C7 117°; C7-C8-N9-H31 27° | 1.69
- 4: C1-C2-C3-C4 -13°; C2-C3-C4-O5 -67°; C3-C4-O5-H29 52°; C2-C3-C6-C7 -32°; C7-C8-N9-H31 -26° | 1.69
- 5: C1-C2-C3-C4 0°; C2-C3-C4-O5 -174°; C3-C4-O5-H29 -175°; C2-C3-C6-C7 120°; C7-C8-N9-H31 27° | 3.14

## O=C(O)[C@@H]1C(=O)N[C@@H]1C1CCC1

- 1: O1-C2-O3-H13 -176°; O1-C2-C4-C5 152°; N7-C8-C9-C10 61°; hydrogen bond O3-H···O6 2.01 Å | 0.00
- 2: O1-C2-O3-H13 -175°; O1-C2-C4-C5 150°; N7-C8-C9-C10 172°; hydrogen bond O3-H···O6 1.99 Å | 0.40
- 3: O1-C2-O3-H13 -175°; O1-C2-C4-C5 149°; N7-C8-C9-C10 59°; hydrogen bond O3-H···O6 2.02 Å | 0.90
- 4: O1-C2-O3-H13 -174°; O1-C2-C4-C5 148°; N7-C8-C9-C10 171°; hydrogen bond O3-H···O6 2.00 Å | 0.94